# Calculated geometry (gas phase, Å, at the energy minimum)

## CO[C@H]1CCC[C@@H](CO)O1, C7H14O3

Rotational constants (GHz): 1.584, 1.152, 0.703

24
CO[C@H]1CCC[C@@H](CO)O1 C7H14O3
C -2.5351 0.4101 -1.7445
O -1.1706 0.7395 -1.9350
C -0.3174 0.0079 -1.1320
C 1.1103 0.3036 -1.5282
C 2.0718 -0.4198 -0.5902
C 1.7361 -0.0989 0.8625
C 0.2663 -0.3706 1.1259
C -0.1830 0.0438 2.5073
O -1.5559 -0.2212 2.7077
O -0.5457 0.3743 0.2204
H -3.0966 0.9545 -2.4966
H -2.8771 0.7016 -0.7524
H -2.6946 -0.6634 -1.8785
H -0.5346 -1.0706 -1.2268
H 1.2487 1.3840 -1.4661
H 1.2618 0.0001 -2.5635
H 3.1012 -0.1458 -0.8185
H 1.9883 -1.4987 -0.7473
H 1.9366 0.9557 1.0670
H 2.3470 -0.6947 1.5428
H 0.0536 -1.4402 0.9892
H 0.3648 -0.5219 3.2590
H 0.0356 1.1077 2.6441
H -2.0116 0.1630 1.9536

## CO[C@H]1CCC[C@H](N(C)C)O1, C8H17NO2

Rotational constants (GHz): 1.400, 0.975, 0.657

28
CO[C@H]1CCC[C@H](N(C)C)O1 C8H17NO2
C -1.1890 0.3132 -2.8537
O -1.3812 -0.6653 -1.8489
C -1.5498 -0.1055 -0.5753
C -1.9670 -1.2280 0.3659
C -1.4714 -0.9182 1.7713
C 0.0592 -0.8756 1.7760
C 0.5807 -0.3545 0.4360
N 1.8598 0.2780 0.5263
C 1.8518 1.5522 1.2311
C 2.4811 0.4410 -0.7788
O -0.3863 0.5526 -0.1310
H -2.0367 1.0035 -2.8872
H -0.2752 0.8824 -2.6820
H -1.1188 -0.2148 -3.7997
H -2.3057 0.6856 -0.6213
H -1.5280 -2.1595 0.0039
H -3.0487 -1.3443 0.3290
H -1.8359 -1.6581 2.4826
H -1.8686 0.0491 2.0832
H 0.4213 -0.2586 2.5956
H 0.4692 -1.8754 1.9252
H 0.6918 -1.1899 -0.2596
H 2.8821 1.8659 1.3916
H 1.3311 2.3341 0.6676
H 1.3742 1.4545 2.2020
H 1.9616 1.1810 -1.4010
H 3.5115 0.7675 -0.6455
H 2.4871 -0.5128 -1.3034